Reaction energies (computed, gas phase, 298.15 K, ±0.02 to 0.05 eV):

| reaction | heat of reaction (eV) | Gibbs energy of reaction (eV) | log10 K |
| --- | --- | --- | --- |
| CSc1cncnc1CSc1cccc([N+](=O)[O-])c1 + ClCl ⇌ CSc1cncnc1CSc1cc([N+](=O)[O-])ccc1Cl + Cl | -1.228 | -1.199 | 20.3 |
| CSc1cncnc1CSc1cccc([N+](=O)[O-])c1 + ClCl ⇌ CSc1cncnc1C(Cl)Sc1cccc([N+](=O)[O-])c1 + Cl | -1.088 | -1.063 | 18.0 |
| N[SiH2]CCCO + ClCl ⇌ N[SiH2]CC(Cl)CO + Cl | -1.377 | -1.362 | 23.0 |
| N[SiH2]CCCO + ClCl ⇌ N[SiH2]C(Cl)CCO + Cl | -1.296 | -1.290 | 21.8 |
| O=CC1CCC(CO)C1 + [H][H] ⇌ OCC1CCC(CO)C1 | -0.624 | -0.288 | 4.9 |
| O=CC1CCC(CO)C1 + ClCl ⇌ O=CC1CCC(C(O)Cl)C1 + Cl | -1.475 | -1.477 | 25.0 |
| C#Cc1cocc1SC + ClCl ⇌ C#Cc1c(SC)coc1Cl + Cl | -1.145 | -1.127 | 19.1 |
| C#Cc1cocc1SC + O[N+](=O)[O-] ⇌ C#Cc1coc([N+](=O)[O-])c1SC + O | -0.954 | -0.890 | 15.1 |
| C(#CCC1CC1)Cc1ccccc1 + [H][H] ⇌ CCCCC#CCc1ccccc1 | -1.557 | -1.235 | 20.9 |
| C(#CCC1CC1)Cc1ccccc1 + [H][H] ⇌ CC(C)CC#CCc1ccccc1 | -1.659 | -1.320 | 22.3 |
| O=[N+]([O-])c1nc2ccc(CO)cc2[nH]1 + ClCl ⇌ O=[N+]([O-])c1nc2ccc(C(O)Cl)cc2[nH]1 + Cl | -1.426 | -1.384 | 23.4 |
| O=[N+]([O-])c1nc2ccc(CO)cc2[nH]1 + C ⇌ CO + Cc1ccc2nc([N+](=O)[O-])[nH]c2c1 | 0.195 | 0.094 | -1.6 |
| CC(C)C(O)=CC(=O)CCN + C#N ⇌ CC(C)C(O)=CC(O)(C#N)CCN | -0.145 | 0.351 | -5.9 |
| CC(C)C(O)=CC(=O)CCN + [H][H] ⇌ CC(C)C(O)=CC(O)CCN | -0.264 | 0.121 | -2.0 |
| CNc1ccc(N(C)C)cc1 + ClCl ⇌ CNc1ccc(N(C)CCl)cc1 + Cl | -1.481 | -1.454 | 24.6 |
| CNc1ccc(N(C)C)cc1 + ClCl ⇌ CNc1ccc(N(C)C)c(Cl)c1 + Cl | -1.262 | -1.219 | 20.6 |